Vibrations, computed (gas phase, harmonic):

N#CCCBC1CC1, C6H10BN

Vibrational wavenumbers, cm⁻¹: 31, 59, 92, 153, 200, 284, 288, 371, 456, 539, 638, 779, 792, 816, 863, 867, 884, 924, 936, 967, 1053, 1061, 1087, 1131, 1144, 1174, 1187, 1213, 1225, 1240, 1340, 1360, 1416, 1437, 1478, 1487, 1511, 2294, 2576, 3018, 3054, 3064, 3105, 3152, 3157, 3167, 3240, 3254
Zero-point energy: 4.064 eV
Entropy at 298.15 K (vibrations below 60 cm^-1 counted as 60): 392.8 J/(mol K)
Rotational constants (GHz): 3.292, 1.245, 1.009

CC(=O)c1noc(/N=N\c2nnc([C@@H](NO)N(C)C)n2C(C)=O)n1, C11H15N9O4

Vibrational wavenumbers, cm⁻¹: 16, 23, 32, 44, 54, 58, 72, 90, 99, 111, 117, 128, 159, 178, 180, 204, 212, 220, 234, 244, 258, 285, 304, 327, 337, 339, 370, 380, 391, 405, 463, 482, 501, 549, 558, 574, 609, 613, 631, 675, 692, 711, 715, 732, 783, 827, 862, 912, 916, 940, 972, 985, 1010, 1031, 1050, 1051, 1061, 1063, 1070, 1076, 1084, 1125, 1133, 1153, 1181, 1188, 1232, 1272, 1301, 1312, 1321, 1366, 1391, 1392, 1410, 1414, 1431, 1441, 1446, 1470, 1475, 1478, 1480, 1486, 1487, 1491, 1498, 1503, 1506, 1517, 1531, 1552, 1564, 1580, 1777, 1825, 2981, 3013, 3049, 3055, 3080, 3086, 3120, 3122, 3125, 3126, 3128, 3175, 3177, 3494, 3831
Zero-point energy: 7.957 eV
Entropy at 298.15 K (vibrations below 60 cm^-1 counted as 60): 685.2 J/(mol K)
Rotational constants (GHz): 0.343, 0.186, 0.153

O=C(CCc1ccccc1)OC(=O)C[N+](=O)[O-], C11H11NO5

Vibrational wavenumbers, cm⁻¹: 12, 20, 49, 60, 64, 88, 110, 126, 164, 192, 206, 303, 352, 355, 412, 422, 463, 496, 529, 570, 576, 628, 629, 648, 686, 714, 762, 772, 785, 859, 864, 907, 941, 962, 970, 992, 997, 1010, 1014, 1020, 1028, 1050, 1101, 1131, 1150, 1176, 1201, 1225, 1228, 1234, 1263, 1326, 1350, 1372, 1376, 1382, 1410, 1444, 1475, 1486, 1498, 1533, 1625, 1631, 1653, 1828, 1858, 3059, 3068, 3112, 3117, 3137, 3169, 3172, 3190, 3197, 3201, 3212
Zero-point energy: 5.790 eV
Entropy at 298.15 K (vibrations below 60 cm^-1 counted as 60): 531.1 J/(mol K)
Rotational constants (GHz): 0.644, 0.410, 0.304

CC/C=C\[C@@H](C=O)C(N)=O, C7H11NO2

Vibrational wavenumbers, cm⁻¹: 22, 49, 56, 84, 149, 200, 237, 261, 296, 327, 380, 462, 486, 532, 573, 656, 702, 745, 791, 804, 864, 910, 943, 1000, 1028, 1042, 1070, 1102, 1142, 1159, 1243, 1276, 1304, 1333, 1341, 1373, 1412, 1427, 1432, 1498, 1507, 1519, 1622, 1697, 1760, 1770, 2956, 3039, 3045, 3091, 3103, 3117, 3131, 3141, 3167, 3550, 3703
Zero-point energy: 4.750 eV
Entropy at 298.15 K (vibrations below 60 cm^-1 counted as 60): 439.3 J/(mol K)
Rotational constants (GHz): 2.080, 0.866, 0.681

O=C(Nc1ccccc1C(F)F)c1cnc2ccccc2c1, C17H12F2N2O

Vibrational wavenumbers, cm⁻¹: 12, 24, 42, 59, 67, 97, 120, 153, 183, 193, 209, 252, 269, 342, 363, 377, 386, 408, 461, 486, 500, 508, 527, 542, 566, 577, 582, 613, 640, 644, 675, 749, 762, 771, 775, 779, 790, 802, 867, 881, 886, 897, 925, 945, 966, 968, 984, 994, 1005, 1009, 1033, 1055, 1066, 1106, 1114, 1142, 1148, 1161, 1181, 1216, 1239, 1243, 1263, 1279, 1310, 1326, 1344, 1365, 1369, 1400, 1412, 1420, 1460, 1494, 1501, 1524, 1536, 1586, 1612, 1642, 1646, 1667, 1669, 1746, 3121, 3143, 3178, 3181, 3191, 3194, 3194, 3204, 3213, 3214, 3259, 3648
Zero-point energy: 6.983 eV
Entropy at 298.15 K (vibrations below 60 cm^-1 counted as 60): 565.1 J/(mol K)
Rotational constants (GHz): 0.733, 0.132, 0.116

COC(=O)c1nnc(OC)o1, C5H6N2O4

Vibrational wavenumbers, cm⁻¹: 48, 75, 118, 126, 153, 159, 217, 242, 301, 352, 359, 483, 587, 649, 725, 749, 794, 829, 978, 990, 1016, 1063, 1108, 1186, 1191, 1197, 1231, 1237, 1361, 1450, 1476, 1492, 1498, 1498, 1507, 1510, 1584, 1651, 1802, 3070, 3070, 3154, 3156, 3192, 3195
Zero-point energy: 3.337 eV
Entropy at 298.15 K (vibrations below 60 cm^-1 counted as 60): 425.1 J/(mol K)
Rotational constants (GHz): 4.309, 0.550, 0.491